# Geometry and vibrations, computed (gas phase, Å, at the energy minimum)

## N#C[C@@]1(CC[C@@H]2CCCC[C@@H]3CNCS[C@@H]23)C[C@@H](NN)CCS1, C17H30N4S2

53
C17H30N4S2
N 1.5248 -2.0736 4.0884
C 1.5839 -1.8361 2.9569
C 1.5545 -1.4700 1.5317
C 0.2675 -0.6396 1.3305
C 0.0881 -0.0480 -0.0635
C -1.3430 0.4666 -0.2615
C -2.2880 -0.7371 -0.4390
C -3.6597 -0.5990 0.2105
C -4.3376 0.7449 -0.0520
C -4.0812 1.3121 -1.4481
C -2.8150 2.1714 -1.5579
C -2.9030 2.9780 -2.8637
N -1.8948 4.0061 -3.0687
C -0.5599 3.4800 -3.0135
S -0.1189 2.6458 -1.4541
C -1.4764 1.4175 -1.4673
C 2.8023 -0.6759 1.1273
C 4.1287 -1.4266 1.2040
N 4.4127 -1.8216 2.5771
N 4.4929 -0.7023 3.4530
C 4.1281 -2.6928 0.3523
C 3.0388 -3.6739 0.7593
S 1.3826 -2.9880 0.5291
H -0.5776 -1.2779 1.5976
H 0.2879 0.1720 2.0621
H 0.3057 -0.7955 -0.8315
H 0.8054 0.7584 -0.1982
H -1.6250 1.0273 0.6380
H -1.8110 -1.6354 -0.0433
H -2.4030 -0.9218 -1.5100
H -4.2959 -1.4055 -0.1608
H -3.5693 -0.7502 1.2885
H -4.0017 1.4810 0.6822
H -5.4111 0.6327 0.1060
H -4.0685 0.5119 -2.1944
H -4.9190 1.9593 -1.7184
H -2.8324 2.8820 -0.7229
H -2.8462 2.2842 -3.7092
H -3.8805 3.4588 -2.9146
H -1.9998 4.7274 -2.3656
H 0.1690 4.2777 -3.1380
H -0.4322 2.7624 -3.8251
H -1.3437 0.8207 -2.3785
H 2.6611 -0.3497 0.0972
H 2.8665 0.2091 1.7615
H 4.8948 -0.7430 0.8107
H 5.2629 -2.3708 2.6049
H 4.0641 -0.9696 4.3291
H 5.4542 -0.4362 3.6252
H 5.1018 -3.1841 0.4440
H 4.0011 -2.4186 -0.6959
H 3.0616 -4.5637 0.1313
H 3.1534 -3.9806 1.7975

Frequencies (harmonic, cm-1): 14, 28, 33, 59, 73, 85, 98, 112, 120, 134, 156, 170, 198, 214, 233, 237, 256, 284, 291, 304, 309, 316, 337, 343, 351, 381, 385, 394, 415, 427, 445, 470, 501, 511, 522, 562, 576, 577, 629, 670, 698, 700, 744, 754, 775, 785, 802, 827, 838, 851, 867, 886, 901, 920, 931, 945, 951, 972, 982, 990, 1004, 1017, 1029, 1050, 1061, 1070, 1073, 1094, 1100, 1115, 1119, 1125, 1140, 1145, 1158, 1173, 1174, 1183, 1188, 1200, 1219, 1226, 1237, 1249, 1267, 1279, 1296, 1303, 1305, 1312, 1315, 1322, 1330, 1337, 1350, 1352, 1356, 1371, 1374, 1384, 1384, 1388, 1389, 1392, 1403, 1407, 1411, 1412, 1466, 1469, 1470, 1478, 1483, 1486, 1493, 1495, 1505, 1507, 1510, 1511, 1517, 1670, 2273, 2953, 2987, 3000, 3005, 3014, 3020, 3020, 3026, 3029, 3032, 3035, 3040, 3049, 3059, 3059, 3062, 3065, 3072, 3076, 3082, 3083, 3083, 3110, 3117, 3122, 3122, 3476, 3497, 3516, 3576
Zero-point energy: 1230.1 kJ/mol
Entropy at 298.15 K (vibrations below 60 cm^-1 counted as 60): 664.5 J/(mol K)
Rotational constants (GHz): 0.404, 0.107, 0.096

## N#C[C@@]1(CCC[C@@H]2C[C@@H]3CC[C@H]3[C@H](C(N)=O)S2)CCCS1, C16H24N2OS2

45
C16H24N2OS2
N 4.3329 3.0991 1.7376
C 3.5153 2.8324 0.9628
C 2.4472 2.5267 -0.0004
C 1.3550 1.6977 0.6792
C 1.8508 0.3758 1.2476
C 0.7744 -0.3813 2.0210
C -0.5110 -0.6789 1.2529
C -1.5303 -1.4185 2.1266
C -2.7395 -1.7235 1.2790
C -3.9695 -2.5928 1.6125
C -3.9843 -2.9871 0.1063
C -2.4765 -2.6684 0.1071
C -1.6604 -2.0438 -0.9887
C -1.4171 -2.9627 -2.1777
N -0.5543 -2.4813 -3.1130
O -2.0011 -4.0204 -2.2953
S -0.0341 -1.6024 -0.2580
C 1.9208 3.8383 -0.5967
C 2.9529 4.3011 -1.6115
C 3.2313 3.1018 -2.5106
S 3.1628 1.6254 -1.4364
H 0.5842 1.5203 -0.0728
H 0.9182 2.3054 1.4783
H 2.2295 -0.2438 0.4314
H 2.6914 0.5615 1.9194
H 1.1884 -1.3252 2.3818
H 0.4910 0.1981 2.9050
H -0.9667 0.2589 0.9227
H -1.0869 -2.3406 2.5107
H -1.7709 -0.7778 2.9803
H -3.1205 -0.7827 0.8622
H -4.8459 -2.1031 2.0304
H -3.6970 -3.4479 2.2313
H -4.2816 -3.9931 -0.1725
H -4.5493 -2.2604 -0.4780
H -1.9450 -3.5496 0.4745
H -2.1362 -1.1294 -1.3558
H -0.2880 -3.1043 -3.8540
H 0.0551 -1.7154 -2.8870
H 1.7424 4.5704 0.1905
H 0.9730 3.6198 -1.0925
H 3.8662 4.5972 -1.0943
H 2.6014 5.1529 -2.1926
H 2.4716 3.0019 -3.2833
H 4.2103 3.1496 -2.9796

Frequencies (harmonic, cm-1): 17, 19, 33, 48, 69, 80, 86, 103, 122, 135, 156, 182, 192, 197, 240, 261, 276, 283, 319, 340, 363, 370, 372, 383, 397, 405, 452, 494, 498, 524, 530, 545, 595, 619, 630, 649, 668, 696, 700, 754, 807, 820, 826, 844, 865, 870, 910, 917, 924, 929, 942, 958, 970, 1011, 1026, 1037, 1046, 1068, 1075, 1089, 1093, 1105, 1116, 1127, 1135, 1145, 1162, 1174, 1189, 1203, 1207, 1211, 1216, 1236, 1247, 1258, 1265, 1275, 1285, 1291, 1296, 1311, 1317, 1335, 1338, 1343, 1362, 1372, 1373, 1398, 1415, 1416, 1434, 1473, 1480, 1485, 1488, 1490, 1493, 1500, 1509, 1510, 1628, 1768, 2274, 2989, 3016, 3017, 3022, 3026, 3030, 3038, 3046, 3052, 3057, 3062, 3066, 3069, 3070, 3073, 3079, 3091, 3105, 3112, 3125, 3134, 3147, 3584, 3719
Zero-point energy: 1006.1 kJ/mol
Entropy at 298.15 K (vibrations below 60 cm^-1 counted as 60): 637.4 J/(mol K)
Rotational constants (GHz): 0.481, 0.127, 0.110

## N#C[C@@]1(CCC[C@@H]2C[C@H]3CC[C@@H]3[C@H](C(N)=O)S2)CCCS1, C16H24N2OS2

45
C16H24N2OS2
N -1.1153 2.8280 -1.9558
C -0.1797 2.2399 -2.3013
C 0.9704 1.4298 -2.7328
C 1.0349 0.1707 -1.8641
C 1.2269 0.4598 -0.3808
C 0.9398 -0.7671 0.4701
C 1.0626 -0.5360 1.9778
C 0.8562 -1.8365 2.7770
C -0.6015 -2.2259 2.7120
C -1.3332 -3.2890 3.5587
C -2.5696 -2.3425 3.5269
C -1.5514 -1.1976 3.3261
C -1.6724 0.1151 2.5833
C -2.2717 0.0390 1.1796
N -2.3308 1.2247 0.5255
O -2.7072 -0.9971 0.7063
S 0.0143 0.8424 2.5921
C 0.8414 1.1316 -4.2317
C 1.2514 2.3982 -4.9652
C 2.5912 2.8180 -4.3710
S 2.5089 2.4259 -2.5887
H 1.8468 -0.4506 -2.2461
H 0.0985 -0.3772 -2.0092
H 2.2451 0.8165 -0.2026
H 0.5536 1.2623 -0.0765
H 1.6363 -1.5702 0.2056
H -0.0594 -1.1347 0.2305
H 2.0618 -0.1443 2.1875
H 1.1534 -1.6750 3.8157
H 1.5092 -2.6062 2.3558
H -0.9074 -2.3862 1.6779
H -0.9185 -3.3521 4.5657
H -1.4411 -4.2878 3.1424
H -3.1643 -2.5083 2.6333
H -3.2051 -2.3005 4.4087
H -1.1569 -0.9486 4.3163
H -2.2565 0.8482 3.1456
H -2.6128 1.2183 -0.4392
H -1.7435 1.9853 0.8176
H -0.1725 0.8118 -4.4718
H 1.5288 0.3174 -4.4679
H 0.5078 3.1775 -4.7943
H 1.3326 2.2383 -6.0395
H 3.4118 2.2543 -4.8105
H 2.7870 3.8803 -4.4886

Frequencies (harmonic, cm-1): 12, 27, 45, 55, 69, 82, 93, 131, 145, 152, 156, 182, 194, 198, 229, 266, 276, 292, 309, 332, 361, 373, 392, 396, 450, 467, 478, 500, 513, 526, 532, 561, 588, 622, 643, 657, 666, 700, 727, 747, 785, 804, 807, 847, 867, 876, 881, 904, 920, 924, 952, 966, 979, 1008, 1016, 1034, 1038, 1057, 1074, 1078, 1093, 1100, 1106, 1117, 1130, 1152, 1156, 1170, 1190, 1205, 1209, 1224, 1230, 1245, 1246, 1263, 1269, 1277, 1291, 1298, 1302, 1308, 1313, 1337, 1339, 1342, 1350, 1370, 1386, 1387, 1413, 1418, 1437, 1477, 1486, 1487, 1490, 1493, 1494, 1509, 1510, 1512, 1621, 1746, 2271, 3012, 3019, 3019, 3021, 3033, 3037, 3048, 3051, 3053, 3056, 3065, 3071, 3073, 3079, 3081, 3090, 3099, 3105, 3112, 3122, 3134, 3155, 3588, 3712
Zero-point energy: 1008.2 kJ/mol
Entropy at 298.15 K (vibrations below 60 cm^-1 counted as 60): 628.1 J/(mol K)
Rotational constants (GHz): 0.609, 0.131, 0.124